Calculated vibrations (gas phase, harmonic)

CC(=O)N1CC[C@@H](OC(F)(F)F)C[C@@H]2CNC[C@]3(N)CCS[C@]213, C14H22F3N3O2S

Harmonic vibrations (cm^-1): 20, 34, 48, 68, 93, 122, 138, 171, 181, 207, 225, 230, 233, 243, 247, 262, 280, 301, 313, 323, 353, 376, 381, 397, 428, 444, 451, 459, 471, 498, 520, 535, 548, 586, 595, 606, 619, 634, 639, 680, 685, 714, 754, 800, 814, 849, 866, 882, 891, 918, 927, 940, 960, 965, 991, 992, 1007, 1019, 1032, 1045, 1054, 1061, 1077, 1103, 1106, 1113, 1149, 1161, 1174, 1187, 1202, 1207, 1211, 1214, 1233, 1261, 1266, 1270, 1282, 1297, 1322, 1325, 1334, 1338, 1348, 1352, 1364, 1370, 1386, 1400, 1406, 1418, 1425, 1433, 1443, 1480, 1482, 1483, 1494, 1497, 1501, 1505, 1515, 1521, 1556, 1637, 1730, 3000, 3026, 3032, 3045, 3048, 3048, 3054, 3058, 3068, 3071, 3084, 3100, 3115, 3119, 3133, 3141, 3154, 3158, 3171, 3473, 3561, 3570
Zero-point energy: 980.5 kJ/mol
Entropy at 298.15 K (vibrations below 60 cm^-1 counted as 60): 612.8 J/(mol K)
Rotational constants (GHz): 0.450, 0.154, 0.141

CC(=O)N1CC[C@@H]1S(N)(=O)=O, C5H10N2O3S

Harmonic vibrations (cm^-1): 59, 82, 94, 135, 160, 181, 198, 264, 304, 325, 363, 442, 460, 521, 545, 579, 617, 666, 682, 758, 804, 898, 924, 956, 979, 1004, 1060, 1072, 1131, 1136, 1162, 1190, 1206, 1226, 1255, 1280, 1297, 1330, 1389, 1412, 1456, 1481, 1491, 1498, 1520, 1609, 1719, 3052, 3066, 3100, 3112, 3124, 3126, 3175, 3176, 3436, 3614
Zero-point energy: 436.0 kJ/mol
Entropy at 298.15 K (vibrations below 60 cm^-1 counted as 60): 438.6 J/(mol K)
Rotational constants (GHz): 1.608, 0.885, 0.683

CC(=O)N1CC[C@@H]2[C@@H](NC(=O)c3cnc4c(n3)CCNC4)C[C@@H]21, C16H21N5O2

Harmonic vibrations (cm^-1): 16, 21, 34, 46, 69, 82, 92, 114, 128, 143, 170, 186, 190, 209, 246, 278, 318, 330, 347, 355, 361, 422, 439, 451, 469, 489, 515, 526, 543, 566, 598, 610, 620, 650, 654, 727, 731, 749, 784, 804, 820, 830, 854, 878, 905, 921, 953, 956, 960, 961, 976, 980, 1008, 1014, 1038, 1050, 1054, 1058, 1090, 1093, 1105, 1133, 1165, 1171, 1190, 1192, 1197, 1208, 1215, 1228, 1233, 1242, 1260, 1264, 1268, 1269, 1290, 1297, 1311, 1325, 1338, 1340, 1360, 1364, 1376, 1387, 1410, 1422, 1429, 1454, 1470, 1478, 1482, 1484, 1493, 1495, 1495, 1497, 1514, 1534, 1558, 1591, 1619, 1721, 1730, 2946, 2948, 3014, 3048, 3050, 3058, 3059, 3064, 3097, 3099, 3101, 3103, 3110, 3118, 3118, 3125, 3140, 3172, 3213, 3552, 3609
Zero-point energy: 967.9 kJ/mol
Entropy at 298.15 K (vibrations below 60 cm^-1 counted as 60): 618.8 J/(mol K)
Rotational constants (GHz): 0.818, 0.092, 0.085

CC(=O)N1CC[C@@H]2[C@H](NC(=O)c3cnc4c(n3)CCNC4)C[C@@H]21, C16H21N5O2

Harmonic vibrations (cm^-1): 4, 21, 31, 59, 69, 84, 103, 109, 128, 146, 172, 187, 205, 217, 252, 277, 321, 331, 342, 349, 374, 422, 448, 451, 484, 502, 519, 531, 543, 584, 599, 611, 620, 650, 673, 733, 740, 749, 784, 804, 809, 821, 842, 892, 902, 920, 928, 955, 961, 963, 976, 981, 1004, 1014, 1039, 1058, 1058, 1073, 1073, 1078, 1090, 1116, 1156, 1170, 1179, 1191, 1203, 1215, 1217, 1233, 1238, 1246, 1266, 1267, 1268, 1274, 1291, 1306, 1308, 1321, 1339, 1341, 1359, 1364, 1378, 1386, 1394, 1421, 1428, 1453, 1470, 1476, 1478, 1481, 1493, 1495, 1497, 1498, 1515, 1535, 1558, 1591, 1618, 1718, 1734, 2947, 2948, 3028, 3047, 3048, 3063, 3074, 3086, 3098, 3099, 3102, 3104, 3106, 3116, 3119, 3123, 3138, 3172, 3214, 3550, 3602
Zero-point energy: 968.6 kJ/mol
Entropy at 298.15 K (vibrations below 60 cm^-1 counted as 60): 614.9 J/(mol K)
Rotational constants (GHz): 0.440, 0.149, 0.122

CC(=O)N1CC[C@@H]2CCC[C@@H]21, C9H15NO

Harmonic vibrations (cm^-1): 58, 106, 113, 154, 201, 208, 247, 338, 383, 431, 512, 546, 593, 625, 627, 723, 770, 838, 865, 885, 903, 926, 932, 966, 989, 1020, 1028, 1034, 1057, 1078, 1100, 1138, 1151, 1196, 1215, 1224, 1243, 1274, 1292, 1312, 1326, 1329, 1341, 1356, 1364, 1372, 1384, 1390, 1460, 1485, 1491, 1494, 1496, 1500, 1513, 1532, 1717, 3005, 3040, 3047, 3048, 3049, 3055, 3081, 3089, 3098, 3107, 3109, 3116, 3120, 3133, 3170
Zero-point energy: 610.8 kJ/mol
Entropy at 298.15 K (vibrations below 60 cm^-1 counted as 60): 412.8 J/(mol K)
Rotational constants (GHz): 1.889, 0.950, 0.764

CC(=O)N1CC[C@@H]2CCCC[C@@H]21, C10H17NO

Harmonic vibrations (cm^-1): 62, 94, 134, 140, 145, 192, 205, 305, 320, 359, 379, 439, 469, 548, 574, 596, 603, 647, 792, 802, 833, 871, 890, 904, 932, 956, 991, 1001, 1022, 1054, 1057, 1065, 1086, 1094, 1120, 1150, 1166, 1203, 1229, 1238, 1252, 1284, 1296, 1312, 1333, 1347, 1362, 1369, 1375, 1382, 1385, 1390, 1405, 1412, 1462, 1483, 1489, 1494, 1495, 1496, 1504, 1514, 1531, 1717, 3016, 3019, 3021, 3026, 3029, 3031, 3047, 3061, 3067, 3073, 3080, 3081, 3084, 3102, 3116, 3116, 3172
Zero-point energy: 687.2 kJ/mol
Entropy at 298.15 K (vibrations below 60 cm^-1 counted as 60): 434.6 J/(mol K)
Rotational constants (GHz): 1.803, 0.677, 0.548